Computed bond strengths (gas phase, 298.15 K, some bonds left out, machine-learned potential, ±2 kJ/mol)

CC(=O)OC1CCC(C)CC1:

bond	radicals formed	bond dissociation enthalpy (kJ/mol)
C-C	CC(=O)OC1CC[CH]CC1 + [CH3]	375
C-O	CC([O])=O + CC1CC[CH]CC1	381
C-C	[CH3] + CC1CCC(O[C]=O)CC1	392
C-H	C[C]1CCC(OC(C)=O)CC1 + [H]	408
C-H	[CH2]C(=O)OC1CCC(C)CC1 + [H]	413
C-H	CC(=O)OC1C[CH]C(C)CC1 + [H]	416
C-H	CC(=O)O[C]1CCC(C)CC1 + [H]	417
C-H	CC(=O)OC1[CH]CC(C)CC1 + [H]	419
C-O	C[C]=O + CC1CCC([O])CC1	421
C-H	[CH2]C1CCC(OC(C)=O)CC1 + [H]	426

O=C(CO)OC[N+](=O)[O-]:

bond	radicals formed	bond dissociation enthalpy (kJ/mol)
C-N	[CH2]OC(=O)CO + O=[N+][O-]	244
C-H	O=C([CH]O)OC[N+](=O)[O-] + [H]	351
C-O	[O]C(=O)CO + [CH2][N+](=O)[O-]	375
C-O	[CH2]C(=O)OC[N+](=O)[O-] + [OH]	376
C-C	O=[C]OC[N+](=O)[O-] + [CH2]O	391
C-O	O=[C]CO + [O]C[N+](=O)[O-]	416
C-H	O=C(CO)O[CH][N+](=O)[O-] + [H]	420
O-H	[O]CC(=O)OC[N+](=O)[O-] + [H]	458

NC(CO)C(=O)OCS:

bond	radicals formed	bond dissociation enthalpy (kJ/mol)
C-C	N[CH]C(=O)OCS + [CH2]O	290
C-S	[CH2]OC(=O)C(N)CO + [SH]	313
C-N	[NH2] + O=C([CH]CO)OCS	346
C-H	N[C](CO)C(=O)OCS + [H]	348
S-H	NC(CO)C(=O)OC[S] + [H]	367
C-C	N[CH]CO + O=[C]OCS	371
C-H	NC([CH]O)C(=O)OCS + [H]	394
C-O	[CH2]C(N)C(=O)OCS + [OH]	406
C-H	NC(CO)C(=O)O[CH]S + [H]	408
C-O	NC([C]=O)CO + [O]CS	417
N-H	[NH]C(CO)C(=O)OCS + [H]	428
O-H	NC(C[O])C(=O)OCS + [H]	449

CC(C)C1NCCCN1:

bond	radicals formed	bond dissociation enthalpy (kJ/mol)
C-C	C[CH]C + [CH]1NCCCN1	335
C-C	[CH3] + C[CH]C1NCCCN1	368
C-H	CC(C)[C]1NCCCN1 + [H]	376
C-H	CC(C)C1N[CH]CCN1 + [H]	390
N-H	CC(C)C1[N]CCCN1 + [H]	395
C-H	C[C](C)C1NCCCN1 + [H]	405
C-H	CC(C)C1NC[CH]CN1 + [H]	419
C-H	[CH2]C(C)C1NCCCN1 + [H]	421

CN(C)c1ccncc1S:

bond	radicals formed	bond dissociation enthalpy (kJ/mol)
C-N	[CH3] + C[N]c1ccncc1S	287
S-H	CN(C)c1ccncc1[S] + [H]	331
C-S	CN(C)c1[c]cncc1 + [SH]	357
C-H	[CH2]N(C)c1ccncc1S + [H]	388
C-N	C[N]C + Sc1[c]ccnc1	402
C-H	CN(C)c1ccn[c]c1S + [H]	450
C-H	CN(C)c1c[c]ncc1S + [H]	450
C-H	CN(C)c1[c]cncc1S + [H]	470

CC(C)c1ccc(Cc2ccccc2)nc1:

bond	radicals formed	bond dissociation enthalpy (kJ/mol)
C-C	[CH3] + C[CH]c1ccc(Cc2ccccc2)nc1	321
C-H	CC(C)c1ccc([CH]c2ccccc2)nc1 + [H]	352
C-H	C[C](C)c1ccc(Cc2ccccc2)nc1 + [H]	364
C-C	CC(C)c1cc[c]nc1 + [CH2]c1ccccc1	366
C-C	[CH2]c1ccc(C(C)C)cn1 + [c]1ccccc1	384
C-H	[CH2]C(C)c1ccc(Cc2ccccc2)nc1 + [H]	425
C-C	C[CH]C + [c]1ccc(Cc2ccccc2)nc1	426
C-H	CC(C)c1[c]nc(Cc2ccccc2)cc1 + [H]	446
C-H	CC(C)c1[c]cc(Cc2ccccc2)nc1 + [H]	465
C-H	CC(C)c1ccc(Cc2c[c]ccc2)nc1 + [H]	471
C-H	CC(C)c1c[c]c(Cc2ccccc2)nc1 + [H]	471
C-H	CC(C)c1ccc(Cc2[c]cccc2)nc1 + [H]	471
C-H	CC(C)c1ccc(Cc2cc[c]cc2)nc1 + [H]	472